Conformers, calculated (isolated molecules, atoms numbered as in the SMILES, hydrogens last, machine-learned potential, ±0.004 eV)

C1CCC(OCc2nnn[nH]2)CC1

| conformer | shape | relative energy (eV) |
| --- | --- | --- |
| 1 | C3-C4-O5-C6 -69°; C4-O5-C6-C7 -169°; O5-C6-C7-N8 -175°; O5 on C4 equatorial | 0.000 |
| 2 | C3-C4-O5-C6 -75°; C4-O5-C6-C7 -176°; O5-C6-C7-N8 178°; O5 on C4 equatorial | 0.003 |
| 3 | C3-C4-O5-C6 -157°; C4-O5-C6-C7 79°; O5-C6-C7-N8 -152°; O5 on C4 equatorial | 0.021 |
| 4 | C3-C4-O5-C6 70°; C4-O5-C6-C7 -172°; O5-C6-C7-N8 -180°; O5 on C4 equatorial | 0.078 |

C1CC[C@H](S[C@H]2CCC[C@@H]3CCOC[C@H]3C2)OC1

| conformer | shape | relative energy (eV) |
| --- | --- | --- |
| 1 | C3-C4-S5-C6 161°; C4-S5-C6-C7 -74° | 0.000 |
| 2 | C3-C4-S5-C6 -73°; C4-S5-C6-C7 140° | 0.009 |
| 3 | C3-C4-S5-C6 171°; C4-S5-C6-C7 85° | 0.016 |
| 4 | C3-C4-S5-C6 170°; C4-S5-C6-C7 -50° | 0.032 |
| 5 | C3-C4-S5-C6 -62°; C4-S5-C6-C7 98° | 0.078 |

C1CC[C@H](S[C@H]2CCC[C@@H]3CCOC[C@@H]3C2)OC1

| conformer | shape | relative energy (eV) |
| --- | --- | --- |
| 1 | C3-C4-S5-C6 172°; C4-S5-C6-C7 -50° | 0.000 |
| 2 | C3-C4-S5-C6 -87°; C4-S5-C6-C7 -74°; S5 on C4 equatorial; C9 on C10 axial; C16 on C15 equatorial | 0.021 |
| 3 | C3-C4-S5-C6 -174°; C4-S5-C6-C7 173° | 0.063 |

C1CC[C@H](S[C@H]2Cc3snnc3CO2)CSC1

| conformer | shape | relative energy (eV) |
| --- | --- | --- |
| 1 | C3-C4-S5-C6 172°; C4-S5-C6-C7 -179° | 0.000 |
| 2 | C3-C4-S5-C6 76°; C4-S5-C6-C7 164° | 0.003 |
| 3 | C3-C4-S5-C6 -75°; C4-S5-C6-C7 160° | 0.018 |
| 4 | C3-C4-S5-C6 -50°; C4-S5-C6-C7 167° | 0.030 |
| 5 | C3-C4-S5-C6 77°; C4-S5-C6-C7 162° | 0.044 |

C1CC[C@H]2[C@H](C1)CCCC[C@H]2SC[C@@]12CC[C@@H]3CCC[C@@H]3[C@@H]1CC2

| conformer | shape | relative energy (eV) |
| --- | --- | --- |
| 1 | C10-C11-S12-C13 -103°; C11-S12-C13-C14 69°; S12-C13-C14-C15 51° | 0.000 |
| 2 | C10-C11-S12-C13 -136°; C11-S12-C13-C14 101°; S12-C13-C14-C15 -68° | 0.018 |
| 3 | C10-C11-S12-C13 -72°; C11-S12-C13-C14 -99°; S12-C13-C14-C15 175° | 0.054 |
| 4 | C10-C11-S12-C13 -127°; C11-S12-C13-C14 95°; S12-C13-C14-C15 59° | 0.070 |
| 5 | C10-C11-S12-C13 -136°; C11-S12-C13-C14 65°; S12-C13-C14-C15 47° | 0.075 |

C1CCC(SCC2CNC2)C1

| conformer | shape | relative energy (eV) |
| --- | --- | --- |
| 1 | C3-C4-S5-C6 -58°; C4-S5-C6-C7 -65°; S5-C6-C7-C8 -166° | 0.000 |
| 2 | C3-C4-S5-C6 179°; C4-S5-C6-C7 -71°; S5-C6-C7-C8 -167° | 0.002 |
| 3 | C3-C4-S5-C6 179°; C4-S5-C6-C7 74°; S5-C6-C7-C8 -179° | 0.021 |
| 4 | C3-C4-S5-C6 -66°; C4-S5-C6-C7 -169°; S5-C6-C7-C8 171° | 0.021 |
| 5 | C3-C4-S5-C6 -66°; C4-S5-C6-C7 93°; S5-C6-C7-C8 166° | 0.026 |